**Vibrations (computed, isolated molecules, harmonic)**

NC(=O)[C@H]1CS[C@@H]2OCCCCC[C@@H]21, C10H17NO2S

Vibrational wavenumbers, cm⁻¹: 34, 56, 87, 114, 122, 158, 175, 194, 226, 262, 313, 328, 335, 344, 396, 448, 461, 522, 538, 590, 596, 662, 729, 749, 785, 795, 810, 833, 885, 901, 915, 961, 963, 988, 1019, 1032, 1060, 1090, 1102, 1110, 1114, 1131, 1146, 1192, 1218, 1221, 1249, 1254, 1263, 1282, 1295, 1316, 1318, 1353, 1368, 1385, 1387, 1392, 1398, 1408, 1415, 1431, 1481, 1490, 1492, 1498, 1501, 1511, 1626, 1763, 3006, 3015, 3022, 3031, 3031, 3040, 3053, 3064, 3068, 3071, 3075, 3080, 3095, 3101, 3135, 3609, 3754
Zero-point energy: 168.5 kcal/mol
Entropy at 298.15 K (vibrations below 60 cm^-1 counted as 60): 489.3 J/(mol K)
Rotational constants (GHz): 0.916, 0.471, 0.353

COc1ccc([C@](O)(C#N)CCCl)cc1, C11H12ClNO2

Vibrational wavenumbers, cm⁻¹: 29, 48, 70, 92, 97, 118, 147, 180, 210, 238, 248, 267, 292, 331, 361, 416, 425, 437, 443, 509, 544, 598, 615, 644, 701, 742, 775, 800, 814, 830, 852, 942, 960, 979, 988, 1031, 1077, 1087, 1090, 1100, 1136, 1183, 1202, 1214, 1220, 1243, 1286, 1292, 1324, 1341, 1348, 1356, 1390, 1451, 1479, 1481, 1505, 1508, 1517, 1554, 1629, 1663, 2283, 3025, 3068, 3096, 3101, 3122, 3163, 3172, 3187, 3191, 3210, 3225, 3812
Zero-point energy: 133.1 kcal/mol
Entropy at 298.15 K (vibrations below 60 cm^-1 counted as 60): 516.2 J/(mol K)
Rotational constants (GHz): 1.033, 0.233, 0.217